# Bond lengths and angles (calculated, isolated molecules, atoms numbered as in the SMILES, hydrogens last)

## C=C[C@H](OC/C=C/CCl)C(C)=O

bond	length (Å)
C1=C2	1.331
C2-C3	1.507
C3-O4	1.409
O4-C5	1.412
C5-C6	1.491
C6=C7	1.331
C7-C8	1.486
C8-Cl9	1.799
C3-C10	1.529
C10-C11	1.500
C10=O12	1.209

angle	value (degrees)
C1-C2-C3	123.6
C2-C3-O4	113.0
C2-C3-C10	107.4
O4-C3-C10	109.0
C3-O4-C5	112.5
O4-C5-C6	110.0
C5-C6-C7	124.6
C6-C7-C8	122.5
C7-C8-Cl9	110.6
C3-C10-C11	117.2
C3-C10-O12	119.2
C11-C10-O12	123.6

## COC/C=C/C(=O)COC(F)(F)F

bond	length (Å)
C1-O2	1.410
O2-C3	1.402
C3-C4	1.486
C4=C5	1.335
C5-C6	1.477
C6=O7	1.214
C6-C8	1.523
C8-O9	1.432
O9-C10	1.340
C10-F11	1.319
C10-F12	1.337
C10-F13	1.338

angle	value (degrees)
C1-O2-C3	111.6
O2-C3-C4	110.7
C3-C4-C5	124.5
C4-C5-C6	119.5
C5-C6-O7	123.9
C5-C6-C8	118.7
O7-C6-C8	117.3
C6-C8-O9	114.4
C8-O9-C10	114.7
O9-C10-F11	108.4
O9-C10-F12	112.4
O9-C10-F13	112.4
F11-C10-F12	108.4
F11-C10-F13	108.7

## COC/C=C\C(=O)COC(F)(F)F

bond	length (Å)
C1-O2	1.409
O2-C3	1.410
C3-C4	1.491
C4=C5	1.342
C5-C6	1.467
C6=O7	1.217
C6-C8	1.518
C8-O9	1.431
O9-C10	1.340
C10-F11	1.337
C10-F12	1.319
C10-F13	1.337

angle	value (degrees)
C1-O2-C3	111.1
O2-C3-C4	107.3
C3-C4-C5	127.0
C4-C5-C6	122.0
C5-C6-O7	123.6
C5-C6-C8	119.8
O7-C6-C8	116.6
C6-C8-O9	110.6
C8-O9-C10	114.7
O9-C10-F11	112.4
O9-C10-F12	108.3
O9-C10-F13	112.4
F11-C10-F12	108.5
F11-C10-F13	106.7

## CCN(N)CN(C)c1ncn[nH]1

bond	length (Å)
C1-C2	1.516
C2-N3	1.461
N3-N4	1.429
N3-C5	1.447
C5-N6	1.463
N6-C7	1.456
N6-C8	1.375
C8:N9	1.322
N9:C10	1.365
C10:N11	1.315
N11:N12	1.365
N12:C8	1.346

angle	value (degrees)
C1-C2-N3	112.0
C2-N3-N4	112.3
C2-N3-C5	112.4
N4-N3-C5	108.3
N3-C5-N6	115.5
C5-N6-C7	116.8
C5-N6-C8	117.3
C7-N6-C8	114.9
N6-C8-N9	126.2
N6-C8-N12	123.3
N9-C8-N12	110.4
C8-N9-C10	102.1
N9-C10-N11	115.9
C10-N11-N12	101.8